Bond dissociation enthalpies, calculated (isolated molecules, 298.15 K, from a machine-learned potential, ±2 kJ/mol)

**O=C1NC([N+](=O)[O-])C1[SiH3]**

bond: radicals formed | bond dissociation enthalpy (kJ/mol)
C-Si: O=C1[CH]C([N+](=O)[O-])N1 + [SiH3] | 368
N-H: O=C1[N]C([N+](=O)[O-])C1[SiH3] + [H] | 468
C-H: O=C1N[C]([N+](=O)[O-])C1[SiH3] + [H] | 390
C-H: O=C1NC([N+](=O)[O-])[C]1[SiH3] + [H] | 408
Si-H: O=C1NC([N+](=O)[O-])C1[SiH2] + [H] | 389
C-N: O=C1N[CH]C1[SiH3] + O=[N+][O-] | 245

**O=C1NC(c2ccc(Cl)cc2)C1[N+](=O)[O-]**

C-C: O=C1N[CH]C1[N+](=O)[O-] + Clc1cc[c]cc1 | 433
C-Cl: O=C1NC(c2cc[c]cc2)C1[N+](=O)[O-] + [Cl] | 405
N-H: O=C1[N]C(c2ccc(Cl)cc2)C1[N+](=O)[O-] + [H] | 460
C-H: O=C1N[C](c2ccc(Cl)cc2)C1[N+](=O)[O-] + [H] | 365
C-H: O=C1NC(c2[c]cc(Cl)cc2)C1[N+](=O)[O-] + [H] | 475
C-H: O=C1NC(c2c[c]c(Cl)cc2)C1[N+](=O)[O-] + [H] | 480
C-H: O=C1NC(c2ccc(Cl)cc2)[C]1[N+](=O)[O-] + [H] | 427
C-N: O=C1[CH]C(c2ccc(Cl)cc2)N1 + O=[N+][O-] | 240

**O=C1NC(c2ccccc2)C1c1cccs1**

C-C: O=C1N[CH]C1c1cccs1 + [c]1ccccc1 | 436
C-C: O=C1[CH]C(c2ccccc2)N1 + [c]1cccs1 | 458
N-H: O=C1[N]C(c2ccccc2)C1c1cccs1 + [H] | 456
C-H: O=C1N[C](c2ccccc2)C1c1cccs1 + [H] | 362
C-H: O=C1NC(c2[c]cccc2)C1c1cccs1 + [H] | 473
C-H: O=C1NC(c2c[c]ccc2)C1c1cccs1 + [H] | 471
C-H: O=C1NC(c2cc[c]cc2)C1c1cccs1 + [H] | 473
C-H: O=C1NC(c2ccccc2)[C]1c1cccs1 + [H] | 351
C-H: O=C1NC(c2ccccc2)C1c1[c]ccs1 + [H] | 487
C-H: O=C1NC(c2ccccc2)C1c1c[c]cs1 + [H] | 483
C-H: O=C1NC(c2ccccc2)C1c1cc[c]s1 + [H] | 492

**O=C1NC(c2ccco2)C1[SiH3]**

C-C: O=C1N[CH]C1[SiH3] + [c]1ccco1 | 460
C-Si: O=C1[CH]C(c2ccco2)N1 + [SiH3] | 367
N-H: O=C1[N]C(c2ccco2)C1[SiH3] + [H] | 456
C-H: O=C1N[C](c2ccco2)C1[SiH3] + [H] | 356
C-H: O=C1NC(c2[c]cco2)C1[SiH3] + [H] | 503
C-H: O=C1NC(c2c[c]co2)C1[SiH3] + [H] | 502
C-H: O=C1NC(c2cc[c]o2)C1[SiH3] + [H] | 502
C-H: O=C1NC(c2ccco2)[C]1[SiH3] + [H] | 409
Si-H: O=C1NC(c2ccco2)C1[SiH2] + [H] | 388